**Molecules in contact (computed, isolated molecules, best geometry found, against the relaxed molecules far apart, ±0.1 kcal/mol)**

pair: binding energy (kcal/mol); closest contact
dimethyl sulfone (CS(C)(=O)=O) with dimethyl disulfide (CSSC): 5.6; O···H 2.41 Å
N/N=C/B(O)O with methanol (CO): 7.5; H···O 1.81 Å
N#CCC(N)=S with acetone (CC(C)=O): 9.2; H···O 1.87 Å
CCC[C@@H]([SiH3])Br with dimethyl sulfide (CSC): 4.4; H···H 2.43 Å
F[C@@H]1C[C@@H]1Br with phenol (Oc1ccccc1): 6.3; F···H 2.09 Å
N#CC/C=C/F with dimethylamine (CNC): 5.6; H···N 2.45 Å
CN(C=O)CN with trimethylamine (CN(C)C): 6.3; H···N 2.13 Å
acetate (CC(=O)[O-]) with thiophene (c1ccsc1): 12.6; O···H 2.05 Å

21
CS(C)(=O)=O and CSSC, binding energy 5.6 kcal/mol
C -0.529 -2.781 0.125
S 0.923 -2.408 -0.805
C 0.298 -1.558 -2.219
O 1.712 -1.479 -0.044
O 1.507 -3.641 -1.244
H -1.005 -1.851 0.425
H -0.189 -3.336 0.996
H -1.187 -3.399 -0.479
H -0.356 -2.225 -2.774
H 1.169 -1.302 -2.818
H -0.218 -0.658 -1.897
C -1.184 3.907 0.483
S -1.788 2.338 1.146
S -0.390 1.021 0.483
C 0.924 1.164 1.714
H -1.905 4.666 0.780
H -0.213 4.153 0.904
H -1.127 3.861 -0.601
H 1.671 0.427 1.428
H 1.355 2.161 1.694
H 0.532 0.939 2.702

17
N/N=C/B(O)O and CO, binding energy 7.5 kcal/mol
N 1.272 2.849 2.658
N 0.812 2.102 1.607
C 0.466 0.885 1.838
B 0.020 0.030 0.604
O -0.376 -1.245 0.789
O 0.038 0.599 -0.640
H 1.118 3.828 2.489
H 0.920 2.552 3.562
H 0.496 0.492 2.858
H -0.631 -1.692 -0.037
H 0.352 1.505 -0.560
C -0.473 -1.856 -2.743
O -1.096 -2.456 -1.607
H 0.589 -1.812 -2.526
H -0.632 -2.461 -3.635
H -0.832 -0.842 -2.903
H -2.042 -2.478 -1.755

20
N#CCC(N)=S and CC(C)=O, binding energy 9.2 kcal/mol
N -1.581 0.956 4.538
C -2.007 0.572 3.534
C -2.450 0.109 2.221
C -1.361 0.128 1.155
N -0.192 0.641 1.514
S -1.720 -0.468 -0.344
H -2.833 -0.906 2.299
H -3.269 0.736 1.874
H 0.563 0.705 0.837
H -0.045 0.989 2.448
C 1.272 0.515 -2.939
C 1.570 0.065 -1.539
C 1.682 -1.414 -1.312
O 1.701 0.868 -0.633
H 1.413 1.588 -3.027
H 1.890 -0.015 -3.662
H 0.230 0.269 -3.150
H 0.806 -1.915 -1.720
H 1.772 -1.632 -0.253
H 2.559 -1.791 -1.841